Bond lengths and angles, computed (gas phase, atoms numbered as in the SMILES, hydrogens last)

**NC(=O)[C@]1(CC(=O)c2cccc(CO)c2)CC[C@@](F)(C(F)(F)F)C1**

bond: length (Å)
N1-C2: 1.356
C2=O3: 1.217
C2-C4: 1.530
C4-C5: 1.523
C5-C6: 1.515
C6=O7: 1.215
C6-C8: 1.492
C8:C9: 1.393
C9:C10: 1.392
C10:C11: 1.387
C11:C12: 1.398
C12-C13: 1.507
C13-O14: 1.419
C12:C15: 1.387
C4-C16: 1.560
C16-C17: 1.528
C17-C18: 1.514
C18-F19: 1.399
C18-C20: 1.520
C20-F21: 1.338
C20-F22: 1.332
C20-F23: 1.331
C18-C24: 1.517
C24-C4: 1.553
C15:C8: 1.398

angle: value (degrees)
N1-C2-O3: 122.3
N1-C2-C4: 116.2
O3-C2-C4: 121.4
C2-C4-C5: 108.0
C2-C4-C16: 108.2
C2-C4-C24: 114.3
C5-C4-C16: 110.0
C5-C4-C24: 111.6
C16-C4-C24: 104.6
C4-C5-C6: 112.9
C5-C6-O7: 120.9
C5-C6-C8: 118.3
O7-C6-C8: 120.8
C6-C8-C9: 122.4

**NC(=O)C1(C[C@H]2CCCS2)CCCCC1**

bond: length (Å)
N1-C2: 1.362
C2=O3: 1.218
C2-C4: 1.534
C4-C5: 1.546
C5-C6: 1.522
C6-C7: 1.524
C7-C8: 1.521
C8-C9: 1.526
C9-S10: 1.827
C4-C11: 1.536
C11-C12: 1.527
C12-C13: 1.523
C13-C14: 1.523
C14-C15: 1.524
C15-C4: 1.536
S10-C6: 1.835

angle: value (degrees)
N1-C2-O3: 121.2
N1-C2-C4: 117.0
O3-C2-C4: 121.8
C2-C4-C5: 107.0
C2-C4-C11: 113.7
C2-C4-C15: 108.4
C5-C4-C11: 112.1
C5-C4-C15: 107.0
C11-C4-C15: 108.4
C4-C5-C6: 118.6
C5-C6-C7: 112.6
C5-C6-S10: 114.0
C7-C6-S10: 104.1
C6-C7-C8: 106.4

**NC(=O)[C@]1(CS(N)(=O)=O)C[C@H]2OCC[C@]2(C(=O)O)CN1**

bond: length (Å)
N1-C2: 1.344
C2=O3: 1.221
C2-C4: 1.545
C4-C5: 1.540
C5-S6: 1.782
S6-N7: 1.636
S6=O8: 1.428
S6=O9: 1.427
C4-C10: 1.547
C10-C11: 1.504
C11-O12: 1.426
O12-C13: 1.443
C13-C14: 1.551
C14-C15: 1.538
C15-C16: 1.533
C16=O17: 1.204
C16-O18: 1.338
C15-C19: 1.519
C19-N20: 1.468
N20-C4: 1.474
C15-C11: 1.524

angle: value (degrees)
N1-C2-O3: 123.7
N1-C2-C4: 114.5
O3-C2-C4: 121.7
C2-C4-C5: 108.7
C2-C4-C10: 109.3
C2-C4-N20: 108.4
C5-C4-C10: 111.3
C5-C4-N20: 104.1
C10-C4-N20: 114.8
C4-C5-S6: 119.8
C5-S6-N7: 103.2
C5-S6-O8: 106.0
C5-S6-O9: 108.4
N7-S6-O8: 105.9

**NC(=O)[C@]1(CS(N)(=O)=O)C[C@H]2OCC[C@@]2(C(=O)O)CN1**

bond: length (Å)
N1-C2: 1.337
C2=O3: 1.227
C2-C4: 1.537
C4-C5: 1.536
C5-S6: 1.786
S6-N7: 1.633
S6=O8: 1.439
S6=O9: 1.429
C4-C10: 1.545
C10-C11: 1.517
C11-O12: 1.427
O12-C13: 1.419
C13-C14: 1.518
C14-C15: 1.534
C15-C16: 1.518
C16=O17: 1.206
C16-O18: 1.347
C15-C19: 1.536
C19-N20: 1.450
N20-C4: 1.459
C15-C11: 1.553

angle: value (degrees)
N1-C2-O3: 123.7
N1-C2-C4: 115.4
O3-C2-C4: 120.7
C2-C4-C5: 109.7
C2-C4-C10: 107.9
C2-C4-N20: 110.1
C5-C4-C10: 106.3
C5-C4-N20: 113.6
C10-C4-N20: 108.9
C4-C5-S6: 115.2
C5-S6-N7: 101.9
C5-S6-O8: 106.8
C5-S6-O9: 109.5
N7-S6-O8: 112.7

**NC(=O)[C@]1(CSc2nnno2)CS[C@H]2CCCCC[C@H]21**

bond: length (Å)
N1-C2: 1.351
C2=O3: 1.222
C2-C4: 1.537
C4-C5: 1.532
C5-S6: 1.824
S6-C7: 1.730
C7:N8: 1.308
N8:N9: 1.375
N9:N10: 1.243
N10:O11: 1.440
C4-C12: 1.535
C12-S13: 1.820
S13-C14: 1.841
C14-C15: 1.531
C15-C16: 1.527
C16-C17: 1.528
C17-C18: 1.528
C18-C19: 1.532
C19-C20: 1.532
C20-C4: 1.552
O11:C7: 1.325
C20-C14: 1.535

angle: value (degrees)
N1-C2-O3: 122.2
N1-C2-C4: 118.5
O3-C2-C4: 119.3
C2-C4-C5: 106.3
C2-C4-C12: 113.3
C2-C4-C20: 109.0
C5-C4-C12: 108.5
C5-C4-C20: 114.7
C12-C4-C20: 105.3
C4-C5-S6: 113.5
C5-S6-C7: 98.1
S6-C7-N8: 130.1
S6-C7-O11: 116.9
N8-C7-O11: 112.9

**NC(=O)[C@]1(Cc2ccncn2)CCC[C@]2(/C=N\O)CCC[C@H]21**

bond: length (Å)
N1-C2: 1.358
C2=O3: 1.220
C2-C4: 1.542
C4-C5: 1.545
C5-C6: 1.504
C6:C7: 1.393
C7:C8: 1.384
C8:N9: 1.336
N9:C10: 1.329
C10:N11: 1.334
C4-C12: 1.540
C12-C13: 1.528
C13-C14: 1.528
C14-C15: 1.529
C15-C16: 1.513
C16=N17: 1.278
N17-O18: 1.405
C15-C19: 1.542
C19-C20: 1.546
C20-C21: 1.551
C21-C22: 1.528
C22-C4: 1.548
N11:C6: 1.340
C22-C15: 1.543

angle: value (degrees)
N1-C2-O3: 121.7
N1-C2-C4: 118.2
O3-C2-C4: 119.9
C2-C4-C5: 114.3
C2-C4-C12: 108.3
C2-C4-C22: 103.6
C5-C4-C12: 111.2
C5-C4-C22: 112.6
C12-C4-C22: 106.2
C4-C5-C6: 117.0
C5-C6-C7: 122.1
C5-C6-N11: 117.7
C7-C6-N11: 120.1
C6-C7-C8: 117.6